Computed geometry (gas phase, Å, at the energy minimum):

26
C8H15FSSi
H -2.6550 -1.9231 -1.3911
H 2.3883 4.4429 -2.7560
C -2.0617 -2.8249 1.6500
H 0.8557 -1.9887 1.8502
H 3.2506 1.3024 -0.2001
H 2.4392 -0.5256 0.8630
Si -1.3387 -1.4338 0.6361
C -1.5916 -1.7962 -1.1790
C 0.4854 -1.3434 1.0569
H -1.2220 -0.9871 -1.8092
F 1.9294 2.5979 0.5398
H -3.2123 0.1696 0.8353
H -2.0634 0.3767 2.1593
H -3.1351 -2.9133 1.4761
S 1.1034 0.5256 -0.8495
C 2.3298 1.7985 -0.5126
H -1.6031 -3.7805 1.3918
H -1.0787 -2.7128 -1.4727
H -1.6845 1.0137 0.5595
H 2.9703 2.0759 -2.5822
C 2.5399 2.6119 -1.7464
H -1.9103 -2.6578 2.7172
C -2.1511 0.1835 1.0897
H 1.7868 4.4284 -1.0033
C 1.4102 -0.5386 0.5165
C 2.2184 3.8988 -1.8394
SMILES: C=C[C@@H](F)S/C=C\[Si](C)(C)C

34
C13H16N2O3
H -2.3940 3.8058 -1.3014
H -1.1629 1.6313 -1.3195
H 0.8770 -3.9863 -0.7926
H 2.4900 -2.3008 -0.9768
C 0.1217 -1.4481 1.3250
C 0.4713 2.8707 -0.5627
C -0.9502 2.2723 -0.4613
H -1.5671 -1.4366 2.6694
H -1.6665 4.2062 0.2644
C -1.5065 3.6962 -0.6837
C -0.7972 -3.9661 0.5405
N -2.6686 -3.7871 2.1183
H 0.8191 3.1654 0.4272
O 2.3175 0.9827 0.7444
H 0.2629 5.0665 -1.0862
O -3.2412 -3.1130 2.9613
C 2.0480 -1.5816 -0.2890
C -1.0205 -1.9722 1.9096
C 0.8114 -2.1685 0.3450
H 1.3593 -0.3902 -1.9107
O -3.0300 -4.8947 1.7490
H -1.1742 -4.9359 0.2576
H 0.4944 -0.4790 1.6288
C -0.1425 4.0800 -1.2992
H -0.1409 3.9177 -2.3782
H 2.4551 2.6692 -1.3700
C -1.4593 -3.2253 1.5035
H 1.2203 1.7592 -2.2450
C 1.5548 2.0637 -1.2504
C 1.9270 0.8662 -0.4060
C 0.3446 -3.4231 -0.0376
H -1.2217 1.7456 0.4513
N 1.7871 -0.3477 -1.0040
H 2.7815 -1.3424 0.4791
SMILES: O=C(CC1CCC1)NCc1ccc([N+](=O)[O-])cc1

47
C15H24ClN5O2
H 1.9198 1.8209 1.2509
H -1.8168 6.1101 -2.1250
C -1.1696 -1.4013 0.4192
N -0.8053 3.1970 -1.1335
H 0.1947 -4.5807 0.1773
H 2.3799 2.3506 -0.9279
H -0.4576 0.0320 -0.9946
H 0.8856 -2.1576 2.0524
Cl -0.9249 -4.1535 2.1710
O 2.2348 -0.7982 -0.6260
C 1.3182 2.1325 -0.8035
C 0.2753 5.5793 -1.9443
C -0.0882 -2.4462 0.1805
C -2.9321 -3.1122 -0.1394
H 3.5101 -1.0030 1.4245
H 1.8480 -0.9005 3.2244
H -3.1810 -0.9622 -0.1962
C -0.6332 -0.0187 0.0932
H -1.4329 -1.3979 1.4818
C -1.0966 5.3473 -1.8663
O -1.6120 0.9163 0.4442
N 2.7828 -0.3091 1.5376
N 2.5192 -0.1971 2.9300
H 2.8366 -0.0516 -0.7079
C -1.8483 -4.1544 -0.3861
H 0.1845 -2.4155 -0.8826
N -1.6204 4.1927 -1.4701
C 1.1426 -2.1013 0.9944
H -2.1606 -1.6089 -1.4718
C 0.5213 3.3400 -1.1965
H -2.2050 -5.1586 -0.1594
H 2.0670 0.6955 3.0772
H 0.2309 2.2739 1.0685
H 2.1861 4.6368 -1.6333
H -1.5621 -4.1385 -1.4427
C 1.1102 4.5416 -1.5998
H 1.9524 -2.8066 0.7985
H 0.6549 6.5387 -2.2631
H 1.0750 1.3297 -1.4989
H -3.7935 -3.3250 -0.7732
N 0.6144 0.2729 0.8179
C -0.5904 -3.8656 0.4162
H -3.2722 -3.1844 0.8955
H -1.5187 1.6898 -0.1378
C -2.4142 -1.7044 -0.4096
C 1.6635 -0.7073 0.6814
C 1.0275 1.6624 0.6527
SMILES: NN[C@@]1(O)C[C@@H]2[C@H](CCC[C@@H]2Cl)[C@@H](O)N1CCc1cccnn1

47
C15H24ClN5O2
H 3.6550 -2.6295 -1.1716
H -0.9079 -1.3860 2.6264
C -0.0306 1.3966 -0.4028
C 1.6313 0.0088 -1.6557
C 2.9334 -2.6230 -1.9902
C 0.1255 0.3693 1.8761
C 1.5216 -2.5015 -1.4252
O -1.1303 -1.3035 -0.9974
H -2.8975 -0.8894 1.0816
H -0.8886 -2.0672 -1.5265
H 0.2141 3.3754 -0.2695
O -0.9442 1.3571 -1.4903
H 3.2019 0.7009 -2.9532
C 3.0295 -0.1136 -2.2525
N -1.5144 3.0158 0.6098
H 2.0335 -1.1093 0.1096
C 1.3219 -1.1595 -0.7231
H 2.5645 -1.4979 -3.7879
H 1.1265 -0.0609 2.0108
H 1.3128 -3.3240 -0.7364
C -4.5524 1.5475 2.7120
C -0.8487 -0.3170 2.8384
H 4.2580 -1.5250 -3.3078
H -2.1376 2.5776 -0.0612
C -2.2177 0.2861 2.7603
H 0.1976 1.4235 2.1258
C 3.2397 -1.4602 -2.9270
C -0.0626 -1.0273 -0.0790
N -2.4689 1.2600 3.6357
H 2.0925 1.4468 -0.1171
H -0.1208 -1.7545 0.7350
N -0.3367 0.2702 0.4928
H -5.1229 0.3011 1.0467
H -1.7366 2.6572 1.5291
N -0.1766 2.6424 0.3049
H -0.4733 -0.1977 3.8538
H 3.0458 -3.5657 -2.5257
H 0.9501 -0.0425 -2.5138
H -5.4764 2.1068 2.7566
C 1.3933 1.3318 -0.9465
Cl 4.3010 0.1132 -0.9878
H 1.5455 2.1620 -1.6399
C -3.1457 -0.1122 1.7902
H -1.3261 0.4712 -1.5261
N -3.6433 1.8952 3.6154
C -4.3541 0.5417 1.7662
H 0.8190 -2.5909 -2.2631
SMILES: NN[C@@]1(O)C[C@@H]2[C@H](CCC[C@@H]2Cl)[C@H](O)N1CCc1cccnn1